**Conformers of CN(C)[C@H]1C=C[C@H](C)C=C1 (calculated, gas phase, atoms numbered as in the SMILES, hydrogens last, ±0.4 kJ/mol)**

conformer: shape; relative energy (kJ/mol)
1: C1-N2-C4-C5 164°; 0.00
2: C1-N2-C4-C5 58°; 12.82